Computed positions (Å), relaxed molecules. Atoms in the order of the SMILES, hydrogens last

atom x y z
C1 -0.585 -1.681 -0.723
C2 -0.269 -1.453 0.559
C3 -0.981 -0.507 1.424
C4 -1.003 -0.713 2.929
C5 -0.178 0.373 2.353
O6 -0.633 1.668 2.591
C7 -0.322 2.605 1.643
C8 -0.697 3.913 1.943
C9 -0.427 4.929 1.042
C10 0.217 4.654 -0.163
C11 0.585 3.348 -0.453
C12 0.319 2.312 0.442
C13 0.124 -2.586 -1.632
C14 -0.203 -2.597 -2.987
C15 0.479 -3.443 -3.853
N16 1.451 -4.273 -3.470
C17 1.757 -4.266 -2.167
C18 1.136 -3.460 -1.226
H19 -1.426 -1.147 -1.154
H20 0.578 -1.965 1.006
H21 -1.856 -0.031 1.003
H22 -0.496 -1.580 3.326
H23 -1.901 -0.414 3.447
H24 0.901 0.269 2.338
H25 -1.194 4.107 2.883
H26 -0.720 5.943 1.280
H27 0.427 5.448 -0.864
H28 1.084 3.121 -1.384
H29 0.601 1.300 0.196
H30 -0.981 -1.949 -3.368
H31 0.232 -3.456 -4.907
H32 2.542 -4.945 -1.863
H33 1.440 -3.527 -0.191

Bonds of each atom but hydrogen, with their lengths:
C1: C2 1.340, C13 1.466, H19 1.085
C2: C1 1.340, C3 1.466, H20 1.086
C3: C2 1.466, C4 1.519, C5 1.511, H21 1.081
C4: C3 1.519, C5 1.480, H22 1.080, H23 1.079
C5: C3 1.511, C4 1.480, O6 1.393, H24 1.084
O6: C5 1.393, C7 1.369
C7: O6 1.369, C8 1.393, C12 1.393
C8: C7 1.393, C9 1.385, H25 1.081
C9: C8 1.385, C10 1.394, H26 1.082
C10: C9 1.394, C11 1.388, H27 1.080
C11: C10 1.388, C12 1.395, H28 1.080
C12: C7 1.393, C11 1.395, H29 1.079
C13: C1 1.466, C14 1.394, C18 1.397
C14: C13 1.394, C15 1.390, H30 1.082
C15: C14 1.390, N16 1.334, H31 1.083
N16: C15 1.334, C17 1.338
C17: N16 1.338, C18 1.386, H32 1.082
C18: C13 1.397, C17 1.386, H33 1.081

Double bond: C1=C2
Aromatic bonds: C7:C8, C7:C12, C8:C9, C9:C10, C10:C11, C11:C12, C13:C14, C13:C18, C14:C15, C15:N16, N16:C17, C17:C18

SMILES: C(=C\[C@H]1C[C@@H]1Oc1ccccc1)/c1ccncc1

---

atom x y z
C1 1.109 2.221 2.887
C2 0.903 1.706 1.537
C3 0.738 1.277 0.422
C4 0.530 0.734 -0.925
O5 0.749 -0.670 -0.991
C6 -0.200 -1.402 -0.261
O7 -1.486 -1.316 -0.793
C8 -1.591 -1.948 -2.057
H9 0.432 3.047 3.092
H10 2.131 2.573 3.015
H11 0.925 1.440 3.622
H12 -0.479 0.972 -1.266
H13 1.243 1.174 -1.619
H14 -0.272 -1.031 0.761
H15 0.163 -2.432 -0.281
H16 -1.295 -2.997 -1.986
H17 -0.967 -1.455 -2.801
H18 -2.633 -1.888 -2.355

Bonds of each atom but hydrogen, with their lengths:
C1: C2 1.460, H9 1.087, H10 1.088, H11 1.088
C2: C1 1.460, C3 1.206
C3: C2 1.206, C4 1.467
C4: C3 1.467, O5 1.423, H12 1.091, H13 1.088
O5: C4 1.423, C6 1.403
C6: O5 1.403, O7 1.394, H14 1.090, H15 1.092
O7: C6 1.394, C8 1.417
C8: O7 1.417, H16 1.092, H17 1.089, H18 1.085

Triple bond: C2#C3

SMILES: CC#CCOCOC

---

atom x y z
C1 0.320 -1.971 -2.962
C2 -0.440 -1.280 -2.113
C3 0.080 -0.417 -0.995
C4 -0.546 -0.850 0.339
C5 0.185 -0.252 1.544
C6 0.107 1.245 1.583
C7 1.169 2.046 1.510
C8 -0.349 -0.820 2.842
F9 -0.196 -2.171 2.872
F10 -1.682 -0.572 2.963
B11 -0.240 1.083 -1.404
O12 0.639 1.889 -2.072
O13 -1.493 1.564 -1.173
H14 -0.115 -2.564 -3.753
H15 1.401 -1.965 -2.881
H16 -1.520 -1.314 -2.220
H17 1.166 -0.562 -0.941
H18 -1.595 -0.552 0.363
H19 -0.512 -1.937 0.417
H20 1.239 -0.545 1.504
H21 -0.888 1.671 1.655
H22 2.171 1.644 1.425
H23 1.066 3.121 1.525
H24 0.144 -0.409 3.723
H25 1.487 1.472 -2.228
H26 -1.603 2.449 -1.528

Bonds of each atom but hydrogen, with their lengths:
C1: C2 1.333, H14 1.080, H15 1.084
C2: C1 1.333, C3 1.505, H16 1.086
C3: C2 1.505, C4 1.536, B11 1.587, H17 1.097
C4: C3 1.536, C5 1.531, H18 1.091, H19 1.090
C5: C4 1.531, C6 1.500, C8 1.514, H20 1.095
C6: C5 1.500, C7 1.332, H21 1.085
C7: C6 1.332, H22 1.083, H23 1.080
C8: C5 1.514, F9 1.360, F10 1.361, H24 1.090
F9: C8 1.360
F10: C8 1.361
B11: C3 1.587, O12 1.367, O13 1.362
O12: B11 1.367, H25 0.958
O13: B11 1.362, H26 0.960

Double bonds: C1=C2, C6=C7

SMILES: C=C[C@H](C[C@@H](C=C)C(F)F)B(O)O